**Bonds broken and formed (computed, gas phase, 298.15 K, bond dissociation enthalpies in kcal/mol, from a machine-learned potential, ±0.6 kcal/mol)**

CC(C)c1nc2ccc(C(=O)O)cc2[nH]1 + hydrogen fluoride (F) → CC(C)F + O=C(O)c1ccc2nc[nH]c2c1; broken C-C in CC(C)c1nc2ccc(C(=O)O)cc2[nH]1 108.1, F-H in hydrogen fluoride (F) 136.3; formed C-F in CC(C)F 115.3, C-H in O=C(O)c1ccc2nc[nH]c2c1 116.0; ΔH 244.4 - 231.3 = 13.1 kcal/mol

CC(C)c1nc2ccc(C(N)=O)cc2[nH]1 + ammonia (N) → urea (NC(N)=O) + CC(C)c1nc2ccccc2[nH]1; broken C-C in CC(C)c1nc2ccc(C(N)=O)cc2[nH]1 102.1, N-H in ammonia (N) 107.2; formed C-N in urea (NC(N)=O) 96.9, C-H in CC(C)c1nc2ccccc2[nH]1 113.0; ΔH 209.3 - 209.9 = -0.6 kcal/mol